Proton affinities, calculated (isolated molecules, 298.15 K, from a machine-learned potential, ±1.9 kJ/mol):

O=C1OC(Br)CC1F:

| ion formed | atom | proton affinity (kJ/mol) |
| --- | --- | --- |
| [OH+]=C1OC(Br)CC1F | O | 778.8 |
| O=C1[OH+]C(Br)CC1F | O | 702.1 |

SCC=CC1CC1:

| ion formed | atom | proton affinity (kJ/mol) |
| --- | --- | --- |
| [SH2+]CC=CC1CC1 | S | 806.7 |

OCC1CCC(Br)C1:

| ion formed | atom | proton affinity (kJ/mol) |
| --- | --- | --- |
| [OH2+]CC1CCC(Br)C1 | O | 832.2 |

OCCCC(=S)C(F)F:

| ion formed | atom | proton affinity (kJ/mol) |
| --- | --- | --- |
| OCCCC(=[SH+])C(F)F | S | 831.7 |
| [OH2+]CCCC(=S)C(F)F | O | 827.6 |

CC(=O)Nc1ccon1:

| ion formed | atom | proton affinity (kJ/mol) |
| --- | --- | --- |
| CC(=O)Nc1cco[nH+]1 | N | 898.8 |
| CC(=[OH+])Nc1ccon1 | O | 885.9 |

CSN1CCC(F)CC1:

| ion formed | atom | proton affinity (kJ/mol) |
| --- | --- | --- |
| CS[NH+]1CCC(F)CC1 | N | 917.5 |
| C[SH+]N1CCC(F)CC1 | S | 851.4 |

NN1CCC(S)C1:

| ion formed | atom | proton affinity (kJ/mol) |
| --- | --- | --- |
| N[NH+]1CCC(S)C1 | N | 940.8 |
| [NH3+]N1CCC(S)C1 | N | 912.5 |

NC1COCO1:

| ion formed | atom | proton affinity (kJ/mol) |
| --- | --- | --- |
| [NH3+]C1COCO1 | N | 889.9 |
| NC1C[OH+]CO1 | O | 798.2 |

CSCC(N)(O)CO:

| ion formed | atom | proton affinity (kJ/mol) |
| --- | --- | --- |
| CSCC([NH3+])(O)CO | N | 932.1 |
| C[SH+]CC(N)(O)CO | S | 858.6 |

C1=NOCC1:

| ion formed | atom | proton affinity (kJ/mol) |
| --- | --- | --- |
| C1=[NH+]OCC1 | N | 854.2 |
| C1=N[OH+]CC1 | O | 781.1 |

COc1ccc(S)nn1:

| ion formed | atom | proton affinity (kJ/mol) |
| --- | --- | --- |
| COc1ccc(S)[nH+]n1 | N | 926.9 |
| COc1ccc(S)n[nH+]1 | N | 922.2 |
| COc1ccc([SH2+])nn1 | S | 771.0 |
| C[OH+]c1ccc(S)nn1 | O | 749.7 |

CC(=O)C(C#N)CCN:

| ion formed | atom | proton affinity (kJ/mol) |
| --- | --- | --- |
| CC(=O)C(C#N)CC[NH3+] | N | 925.9 |
| CC(=O)C(C#[NH+])CCN | N | 802.9 |